Exchange of bromine for chlorine with Cl by substituent (computed, gas phase, 298.15 K, ±0.03 eV)

{"substituent": "H", "molecule": "CC(Br)CF", "product": "CC(Cl)CF + Br", "reaction_enthalpy_ev": 0.086}
{"substituent": "methyl", "molecule": "CCC(Br)CF", "product": "CCC(Cl)CF + Br", "reaction_enthalpy_ev": 0.089}
{"substituent": "trifluoromethoxy", "molecule": "FCC(Br)COC(F)(F)F", "product": "FCC(Cl)COC(F)(F)F + Br", "reaction_enthalpy_ev": 0.090}
{"substituent": "hydroxy", "molecule": "OCC(Br)CF", "product": "OCC(Cl)CF + Br", "reaction_enthalpy_ev": 0.091}
{"substituent": "hydroxymethyl", "molecule": "OCCC(Br)CF", "product": "OCCC(Cl)CF + Br", "reaction_enthalpy_ev": 0.107}
{"substituent": "propargyl", "molecule": "C#CCCC(Br)CF", "product": "C#CCCC(Cl)CF + Br", "reaction_enthalpy_ev": 0.119}